Conformers, calculated (isolated molecules, atoms numbered as in the SMILES, hydrogens last, from a machine-learned potential, ±0.1 kcal/mol):

**O=C(Cc1ccc(F)cc1)[C@H](O)c1ccccc1**

conformer,shape,energy above the lowest (kcal/mol)
1,O1-C2-C3-C4 84°; C2-C3-C4-C5 -58°; O1-C2-C11-O12 -2°; C2-C11-O12-H26 5°; C2-C11-C13-C14 -109°; hydrogen bond O12-H···O1 1.98 Å,0.00
2,O1-C2-C3-C4 79°; C2-C3-C4-C5 -62°; O1-C2-C11-O12 -3°; C2-C11-O12-H26 5°; C2-C11-C13-C14 71°; hydrogen bond O12-H···O1 1.97 Å,0.04
3,O1-C2-C3-C4 71°; C2-C3-C4-C5 -75°; O1-C2-C11-O12 -1°; C2-C11-O12-H26 4°; C2-C11-C13-C14 -105°; hydrogen bond O12-H···O1 1.97 Å,0.11
4,O1-C2-C3-C4 -122°; C2-C3-C4-C5 -118°; O1-C2-C11-O12 0°; C2-C11-O12-H26 2°; C2-C11-C13-C14 -111°; hydrogen bond O12-H···O1 1.96 Å,0.81
5,O1-C2-C3-C4 -17°; C2-C3-C4-C5 75°; O1-C2-C11-O12 0°; C2-C11-O12-H26 4°; C2-C11-C13-C14 -100°; hydrogen bond O12-H···O1 1.97 Å,1.88

**CN[C@]1(Cl)CNN[C@H]1B(O)O[Si](C)(C)C**

conformer,shape,energy above the lowest (kcal/mol)
1,C1-N2-C3-Cl4 62°; N7-C8-B9-O10 169°; C8-B9-O10-H25 -180°; C8-B9-O11-Si12 -23°; B9-O11-Si12-C13 -157°; hydrogen bond N2-H···O10 2.22 Å,0.00
2,C1-N2-C3-Cl4 66°; N7-C8-B9-O10 -163°; C8-B9-O10-H25 8°; C8-B9-O11-Si12 169°; B9-O11-Si12-C13 70°,2.83
3,C1-N2-C3-Cl4 -65°; N7-C8-B9-O10 -156°; C8-B9-O10-H25 -2°; C8-B9-O11-Si12 164°; B9-O11-Si12-C13 10°,7.28
4,C1-N2-C3-Cl4 -72°; N7-C8-B9-O10 -154°; C8-B9-O10-H25 -179°; C8-B9-O11-Si12 158°; B9-O11-Si12-C13 21°,7.61

**CN[C@]1(Cl)CNN[C@@H]1B(O)O[Si](C)(C)C**

conformer,shape,energy above the lowest (kcal/mol)
1,C1-N2-C3-Cl4 54°; N7-C8-B9-O10 9°; C8-B9-O10-H25 -2°; C8-B9-O11-Si12 -176°; B9-O11-Si12-C13 -178°; hydrogen bond N2-H···O11 2.13 Å,0.00
2,C1-N2-C3-Cl4 65°; N7-C8-B9-O10 -134°; C8-B9-O10-H25 1°; C8-B9-O11-Si12 -3°; B9-O11-Si12-C13 42°; hydrogen bond O10-H···N2 1.91 Å,3.06
3,C1-N2-C3-Cl4 55°; N7-C8-B9-O10 -180°; C8-B9-O10-H25 -178°; C8-B9-O11-Si12 19°; B9-O11-Si12-C13 47°; hydrogen bond N2-H···O10 2.10 Å,3.99
4,C1-N2-C3-Cl4 -56°; N7-C8-B9-O10 11°; C8-B9-O10-H25 3°; C8-B9-O11-Si12 -179°; B9-O11-Si12-C13 -1°,5.67
5,C1-N2-C3-Cl4 61°; N7-C8-B9-O10 6°; C8-B9-O10-H25 8°; C8-B9-O11-Si12 149°; B9-O11-Si12-C13 -85°,11.61